**Conformers, calculated (isolated molecules, atoms numbered as in the SMILES, hydrogens last, from a machine-learned potential, ±0.1 kcal/mol)**

C[Si](C)(C)/C=C/C=C\c1cccs1

conformer	shape	ΔE (kcal/mol)
1	C1-Si2-C5-C6 2°; C5-C6-C7-C8 174°; C7-C8-C9-C10 -35°	0.00
2	C1-Si2-C5-C6 -48°; C5-C6-C7-C8 169°; C7-C8-C9-C10 -32°	1.06
3	C1-Si2-C5-C6 -179°; C5-C6-C7-C8 173°; C7-C8-C9-C10 -35°	1.10

C[Si](C)(C)/C=C\C=C\c1cccs1

conformer	shape	ΔE (kcal/mol)
1	C1-Si2-C5-C6 -61°; C5-C6-C7-C8 -180°; C7-C8-C9-C10 -180°	0.00
2	C1-Si2-C5-C6 21°; C5-C6-C7-C8 180°; C7-C8-C9-C10 -179°	0.55
3	C1-Si2-C5-C6 -61°; C5-C6-C7-C8 -180°; C7-C8-C9-C10 0°	1.22
4	C1-Si2-C5-C6 -3°; C5-C6-C7-C8 -180°; C7-C8-C9-C10 -1°	1.66
5	C1-Si2-C5-C6 -147°; C5-C6-C7-C8 -42°; C7-C8-C9-C10 178°	3.82

Cc1ccc(/C=C/C=C/Br)cc1

conformer	shape	ΔE (kcal/mol)
1	C4-C5-C6-C7 -177°; C6-C7-C8-C9 -179°	0.00
2	C4-C5-C6-C7 -15°; C6-C7-C8-C9 -34°	3.08

Cc1ccc(/C=C/C=C\Br)cc1

conformer	shape	ΔE (kcal/mol)
1	C4-C5-C6-C7 -1°; C6-C7-C8-C9 -180°	0.00
2	C4-C5-C6-C7 -180°; C6-C7-C8-C9 -18°	4.40

Cc1ccc(/C=C/C=C/C=O)cc1

conformer	shape	ΔE (kcal/mol)
1	C4-C5-C6-C7 2°; C6-C7-C8-C9 180°; C8-C9-C10-O11 180°	0.00
2	C4-C5-C6-C7 177°; C6-C7-C8-C9 179°; C8-C9-C10-O11 0°	1.82
3	C4-C5-C6-C7 171°; C6-C7-C8-C9 -19°; C8-C9-C10-O11 -179°	3.22
4	C4-C5-C6-C7 -11°; C6-C7-C8-C9 -22°; C8-C9-C10-O11 -1°	5.27

Cc1ccc(/C=C/C=C\C=O)cc1

conformer	shape	ΔE (kcal/mol)
1	C4-C5-C6-C7 0°; C6-C7-C8-C9 180°; C8-C9-C10-O11 1°	0.00
2	C4-C5-C6-C7 170°; C6-C7-C8-C9 -40°; C8-C9-C10-O11 171°	3.29
3	C4-C5-C6-C7 178°; C6-C7-C8-C9 -3°; C8-C9-C10-O11 3°	5.48